## Calculated electron affinities of radicals (isolated molecules, 298.15 K, from a machine-learned potential, ±3 kJ/mol)

radical: anion; electron affinity (kJ/mol)
- CC([NH])CC(C)c1ccnc(S)c1: CC([NH-])CC(C)c1ccnc(S)c1; 133
- CC(NC(=O)[C]1CCCCOC1)c1ncc2c(n1)SCOC2: CC(NC(=O)[C-]1CCCCOC1)c1ncc2c(n1)SCOC2; 138
- CC([NH])c1cnon1: CC([NH-])c1cnon1; 156
- CC(N)CC(C)c1ccnc([S])c1: CC(N)CC(C)c1ccnc([S-])c1; 254
- CC(N(O)C[O])C1(CO)CSCNC1B(O)O: CC(N(O)C[O-])C1(CO)CSCNC1B(O)O; 275
- CC([N]C(=O)C1CCCCOC1)c1ncc2c(n1)SCOC2: CC([N-]C(=O)C1CCCCOC1)c1ncc2c(n1)SCOC2; 289
- CC(N)(C#Cc1cc(Br)nc2nc([S])ccc12)B(O)O: CC(N)(C#Cc1cc(Br)nc2nc([S-])ccc12)B(O)O; 321
- CC(N(O)CO)C1(CO)CSCNC1B([O])O: CC(N(O)CO)C1(CO)CSCNC1B([O-])O; 338
- CC(N)(C#Cc1cc(Br)nc2nc(S)ccc12)B([O])O: CC(N)(C#Cc1cc(Br)nc2nc(S)ccc12)B([O-])O; 396